Enthalpies of isomers, calculated (isolated molecules, 298.15 K)

C8H11NOS (±0.9 kJ/mol)

isomer	ΔH relative to the lowest isomer listed (kJ/mol)
CS/C=C/C=C/C=C/C(N)=O	0.0
CS/C=C/C=C\C=C/C(N)=O	14.7

C15H16BN3O4 (±4 kJ/mol)

isomer	ΔH relative to the lowest isomer listed (kJ/mol)
CNc1ccccc1/C(O)=N/OB(O)O/C=N/c1ccccc1	0.0
O=C(Oc1ccnnc1)c1ccc(N[C@H]2CC[C@H]2B(O)O)cc1	101.3

C17H26N6O (±4 kJ/mol)

isomer	ΔH relative to the lowest isomer listed (kJ/mol)
O=C(Nc1cncnn1)N[C@H]1[C@H]2CCCC[C@@H]2[C@H]2CCNCC[C@@H]21	0.0
CCOc1nc2nc(NN)ccc2cc1N(C)[C@H]1CCCCNC1	100.2
C(=C\N1CNCC[C@H]1N[C@]12CCC[C@H]1CCOC2)/c1cnnnc1	282.8
C[C@H]([C@H]1C[C@@H]2CNC[C@@H]21)[C@@]1(N)CCN(C)[C@H]1C#Cc1nc(N)no1	339.8

C7H8N2O (±0.8 kJ/mol)

isomer	ΔH relative to the lowest isomer listed (kJ/mol)
N#C/C=C\[C@H]1C[C@H]1C(N)=O	0.0
N#C/C=C\[C@H]1C[C@@H]1C(N)=O	0.0
N#C/C=C/[C@H]1C[C@@H]1C(N)=O	1.4
N#C/C=C/[C@H]1C[C@H]1C(N)=O	5.2

C9H12O4S (±1 kJ/mol)

isomer	ΔH relative to the lowest isomer listed (kJ/mol)
COC(=O)[C@@H]1C=C[C@H](S(C)(=O)=O)C=C1	0.0
COC(=O)[C@@H]1C=C[C@@H](S(C)(=O)=O)C=C1	5.1

C11H17N5O3 (±1.2 kJ/mol)

isomer	ΔH relative to the lowest isomer listed (kJ/mol)
CCO[C@H](Oc1n[nH]c(COC#N)n1)[C@H]1CCNC1	0.0
CCO[C@H](Oc1n[nH]c(COC#N)n1)[C@@H]1CCNC1	3.5

C5H8N2 (±0.7 kJ/mol)

isomer	ΔH relative to the lowest isomer listed (kJ/mol)
C/C=C/CC=[N+]=[N-]	0.0
C/C=C\CC=[N+]=[N-]	5.2

C5H5F2NO3 (±0.9 kJ/mol)

isomer	ΔH relative to the lowest isomer listed (kJ/mol)
O=C[C@H](/C=C/C(F)F)[N+](=O)[O-]	0.0
O=C[C@H](/C=C\C(F)F)[N+](=O)[O-]	2.4